# Reaction thermochemistry, computed (gas phase, 298.15 K, machine-learned potential, ±0.7 kcal/mol)

reaction,type,ΔH (kcal/mol),ΔG (kcal/mol)
OCN1CCN(S)CC1Cl + hydrogen chloride (Cl) -> OCN1CCN(S)CC1 + chlorine (ClCl),reverse of the chlorination of a saturated carbon,33.6,32.6
C=Cc1nc2ccc(C3CC3)cc2[nH]1 -> C#Cc1nc2ccc(C3CC3)cc2[nH]1 + hydrogen ([H][H]),reverse of the hydrogenation of the C#C bond to C=C,44.8,36.1
methylcyclopropane (CC1CC1) + COCSC -> CSCOCC1CC1 + methane (C),reverse of the exchange of groups with methane,-5.5,-3.4
Sc1ccc2nc(CCCl)[nH]c2c1 + hydrogen chloride (Cl) -> CCc1nc2ccc(S)cc2[nH]1 + chlorine (ClCl),reverse of the chlorination of a saturated carbon,29.4,28.4